**Calculated geometry and vibrations (isolated molecules, Å, at the energy minimum)**

COC(=O)[C@H]1[C@@H](/N=C/c2ncc3nccnc3n2)[C@H]1S(N)(=O)=O, C12H12N6O4S:

35
COC(=O)[C@H]1[C@@H](/N=C/c2ncc3nccnc3n2)[C@H]1S(N)(=O)=O C12H12N6O4S
C -3.9600 0.4312 1.7848
O -3.1851 1.5031 1.2302
C -3.0322 1.4481 -0.0970
O -3.5198 0.5898 -0.7875
C -2.2229 2.6202 -0.5462
C -0.7081 2.5459 -0.4507
N -0.1991 1.2506 -0.2190
C 0.9285 1.1163 0.3463
C 1.5171 -0.2301 0.4891
N 0.8940 -1.2449 -0.1831
C 1.4381 -2.4280 -0.0704
C 2.6036 -2.6499 0.7035
N 3.1382 -3.8949 0.7930
C 4.2195 -3.9797 1.5278
C 4.7876 -2.8514 2.1816
N 4.2839 -1.6441 2.1063
C 3.1619 -1.5331 1.3472
N 2.6008 -0.3060 1.2273
C -1.3967 2.6957 -1.7864
S -1.1726 1.5248 -3.1172
N -1.3882 0.0094 -2.6089
O 0.2041 1.6689 -3.4639
O -2.2110 1.8208 -4.0468
H -4.9613 0.4333 1.3632
H -3.4825 -0.5214 1.5722
H -3.9896 0.6183 2.8513
H -2.6523 3.5579 -0.2212
H -0.1685 3.3971 -0.0481
H 1.5280 1.9428 0.7304
H 0.9840 -3.2615 -0.5932
H 4.6825 -4.9526 1.6287
H 5.6833 -2.9761 2.7775
H -1.3387 3.6792 -2.2345
H -2.3437 -0.1323 -2.3019
H -0.7227 -0.2477 -1.8846

Vibrational wavenumbers, cm⁻¹: 18, 23, 30, 44, 57, 68, 117, 137, 144, 167, 168, 179, 188, 223, 244, 259, 302, 320, 338, 360, 392, 418, 449, 464, 478, 486, 495, 533, 543, 555, 569, 598, 621, 643, 651, 727, 750, 789, 795, 812, 813, 833, 852, 888, 899, 926, 940, 948, 963, 982, 994, 1004, 1011, 1040, 1046, 1071, 1121, 1152, 1155, 1185, 1186, 1195, 1211, 1216, 1229, 1248, 1295, 1317, 1339, 1350, 1367, 1384, 1400, 1416, 1430, 1451, 1483, 1484, 1496, 1498, 1507, 1595, 1610, 1632, 1634, 1710, 1794, 3068, 3088, 3124, 3152, 3171, 3172, 3176, 3180, 3186, 3189, 3465, 3573
Zero-point energy: 160.1 kcal/mol
Entropy at 298.15 K (vibrations below 60 cm^-1 counted as 60): 614.4 J/(mol K)
Rotational constants (GHz): 0.443, 0.126, 0.114

COC(=O)[C@H]1[C@H](NC(=O)C2CCC2)[N@]1B(O)O, C9H15BN2O5:

32
COC(=O)[C@H]1[C@H](NC(=O)C2CCC2)[N@]1B(O)O C9H15BN2O5
C 3.2832 -1.0843 3.7690
O 2.2074 -1.3341 2.8562
C 2.5332 -1.1716 1.5662
O 3.6330 -0.8881 1.1722
C 1.3332 -1.3533 0.6991
C 1.1859 -0.4339 -0.4779
N -0.1239 -0.0567 -0.8875
C -0.7221 1.0412 -0.3428
O -0.2220 1.6387 0.5944
C -2.0144 1.4674 -0.9833
C -2.0023 2.8493 -1.6902
C -3.4071 3.1101 -1.1083
C -3.1127 2.0242 -0.0518
N 1.5690 -1.7896 -0.6620
B 0.8783 -2.8076 -1.3913
O 0.8522 -4.1132 -0.9964
O 0.2591 -2.4519 -2.5592
H 2.8715 -1.2518 4.7570
H 4.1089 -1.7629 3.5731
H 3.6303 -0.0600 3.6641
H 0.4213 -1.6563 1.1959
H 1.9631 0.3077 -0.6169
H -0.4864 -0.4781 -1.7271
H -2.4057 0.6945 -1.6458
H -1.8750 2.8598 -2.7699
H -1.2579 3.4923 -1.2236
H -3.6300 4.1138 -0.7559
H -4.1872 2.7923 -1.7985
H -3.9154 1.3489 0.2343
H -2.6475 2.4468 0.8364
H 1.3626 -4.2773 -0.2031
H -0.0826 -3.2161 -3.0263

Vibrational wavenumbers, cm⁻¹: 14, 31, 36, 49, 52, 76, 84, 120, 121, 148, 167, 201, 208, 240, 283, 303, 310, 335, 411, 438, 467, 483, 508, 544, 580, 615, 668, 684, 722, 734, 751, 805, 806, 842, 913, 937, 942, 958, 968, 973, 1002, 1016, 1037, 1050, 1055, 1067, 1087, 1123, 1135, 1178, 1186, 1212, 1213, 1227, 1231, 1250, 1258, 1264, 1284, 1285, 1296, 1370, 1396, 1423, 1436, 1479, 1482, 1492, 1497, 1508, 1514, 1521, 1542, 1745, 1809, 3066, 3068, 3068, 3071, 3076, 3122, 3135, 3144, 3150, 3156, 3177, 3184, 3613, 3875, 3888
Zero-point energy: 161.5 kcal/mol
Entropy at 298.15 K (vibrations below 60 cm^-1 counted as 60): 578.5 J/(mol K)
Rotational constants (GHz): 0.598, 0.258, 0.197

COC(=O)[C@H]1[C@H](NC(=O)C2CCC2)[N@@]1B(O)O, C9H15BN2O5:

32
COC(=O)[C@H]1[C@H](NC(=O)C2CCC2)[N@@]1B(O)O C9H15BN2O5
C -2.5012 4.3107 0.7038
O -2.2818 2.9247 0.9936
C -1.0037 2.5955 1.1910
O -0.0829 3.3757 1.1614
C -0.8435 1.1356 1.4193
C 0.2979 0.4976 0.6680
N 0.2193 -0.8590 0.2532
C 0.1089 -1.1981 -1.0607
O 0.0021 -0.3542 -1.9343
C 0.1805 -2.6712 -1.3600
C -0.6376 -3.1895 -2.5612
C 0.5618 -4.0810 -2.9472
C 1.4566 -3.1482 -2.1048
N 0.3776 0.7013 2.0668
B 1.3057 1.5877 2.7295
O 2.5994 1.5655 2.2945
O 0.8303 2.2664 3.8141
H -1.9818 4.5898 -0.2089
H -3.5727 4.4141 0.5832
H -2.1424 4.9267 1.5238
H -1.7403 0.5618 1.6010
H 0.8605 1.1338 -0.0032
H 0.3041 -1.5645 0.9632
H 0.0063 -3.2713 -0.4658
H -1.5925 -3.6657 -2.3526
H -0.7746 -2.3775 -3.2726
H 0.4857 -5.0690 -2.4956
H 0.7959 -4.1884 -4.0032
H 1.8531 -2.3332 -2.7079
H 2.2526 -3.5874 -1.5084
H 3.2083 2.0931 2.8095
H 1.4486 2.8781 4.2105

Vibrational wavenumbers, cm⁻¹: 12, 31, 41, 49, 59, 71, 115, 125, 131, 154, 172, 190, 214, 249, 258, 305, 332, 339, 346, 392, 433, 473, 475, 495, 548, 598, 655, 707, 718, 738, 773, 779, 804, 840, 914, 941, 952, 956, 958, 971, 978, 1000, 1030, 1044, 1050, 1066, 1092, 1115, 1123, 1175, 1186, 1211, 1216, 1225, 1242, 1248, 1257, 1264, 1283, 1285, 1294, 1365, 1392, 1417, 1425, 1479, 1482, 1492, 1497, 1506, 1508, 1517, 1540, 1742, 1784, 3063, 3067, 3068, 3071, 3076, 3122, 3135, 3144, 3151, 3174, 3184, 3194, 3647, 3901, 3909
Zero-point energy: 161.2 kcal/mol
Entropy at 298.15 K (vibrations below 60 cm^-1 counted as 60): 578.3 J/(mol K)
Rotational constants (GHz): 0.782, 0.222, 0.185

COC(=O)[C@H]1[C@@H](NCc2ccccc2)SCN1CCO, C14H20N2O3S:

40
COC(=O)[C@H]1[C@@H](NCc2ccccc2)SCN1CCO C14H20N2O3S
C 1.4564 1.7325 2.8611
O 1.1274 0.4152 2.3973
C 1.3471 0.2188 1.0963
O 1.8096 1.0540 0.3576
C 0.9757 -1.1916 0.6792
C -0.0865 -1.1754 -0.4674
N -0.7864 0.0776 -0.5148
C -1.9273 0.0659 -1.4263
C -2.5625 1.4263 -1.4747
C -2.3899 2.2502 -2.5832
C -2.9459 3.5265 -2.6113
C -3.6815 3.9871 -1.5269
C -3.8578 3.1694 -0.4133
C -3.2990 1.8986 -0.3878
S 0.8142 -1.6860 -1.9978
C 2.4228 -1.5278 -1.1250
N 2.1899 -1.8842 0.2575
C 2.0933 -3.3313 0.4851
C 2.4509 -3.6384 1.9259
O 3.7428 -3.1611 2.2347
H 0.8562 2.4702 2.3355
H 1.2275 1.7313 3.9199
H 2.5096 1.9378 2.6920
H 0.5608 -1.6930 1.5495
H -0.8267 -1.9523 -0.2795
H -0.1471 0.8181 -0.7829
H -2.6409 -0.6731 -1.0547
H -1.6326 -0.2383 -2.4391
H -1.8155 1.8912 -3.4277
H -2.8030 4.1575 -3.4771
H -4.1159 4.9764 -1.5465
H -4.4299 3.5238 0.4326
H -3.4254 1.2650 0.4802
H 2.7590 -0.4978 -1.1872
H 3.1492 -2.1946 -1.5800
H 2.8227 -3.8148 -0.1639
H 1.1026 -3.7271 0.2328
H 1.7079 -3.2077 2.6065
H 2.4559 -4.7159 2.0819
H 3.7922 -2.2829 1.8414

Vibrational wavenumbers, cm⁻¹: 8, 12, 24, 40, 48, 64, 96, 119, 121, 142, 154, 167, 188, 233, 238, 275, 287, 330, 359, 377, 383, 409, 412, 441, 476, 499, 524, 591, 600, 628, 635, 692, 711, 722, 755, 764, 806, 830, 846, 860, 876, 899, 907, 933, 970, 980, 988, 991, 993, 1006, 1019, 1049, 1062, 1088, 1092, 1103, 1118, 1127, 1166, 1173, 1180, 1186, 1197, 1210, 1223, 1225, 1229, 1242, 1249, 1262, 1300, 1317, 1322, 1341, 1354, 1363, 1376, 1392, 1405, 1418, 1444, 1482, 1488, 1489, 1497, 1500, 1506, 1512, 1518, 1521, 1535, 1635, 1656, 1786, 2981, 2998, 3005, 3054, 3069, 3076, 3095, 3099, 3105, 3124, 3153, 3165, 3173, 3176, 3186, 3187, 3196, 3207, 3505, 3771
Zero-point energy: 210.3 kcal/mol
Entropy at 298.15 K (vibrations below 60 cm^-1 counted as 60): 611.2 J/(mol K)
Rotational constants (GHz): 0.581, 0.161, 0.140

COC(=O)[C@H]1[C@@H](NN)[C@]1(C)C#CS(C)(=O)=O, C9H14N2O4S:

30
COC(=O)[C@H]1[C@@H](NN)[C@]1(C)C#CS(C)(=O)=O C9H14N2O4S
C 1.9081 -2.8329 3.0133
O 1.8126 -2.0259 1.8312
C 0.5882 -1.9671 1.2964
O -0.3711 -2.5334 1.7669
C 0.5996 -1.1223 0.0768
C -0.3844 -1.3480 -1.0334
N -1.3014 -2.4309 -0.9859
N -2.5499 -2.1531 -1.6144
C -0.5355 -0.1059 -0.1520
C -1.6826 0.0200 0.8251
C -0.0979 1.1272 -0.7432
C 0.2648 2.1537 -1.2729
S 0.7835 3.5777 -2.0692
C 1.0709 4.6678 -0.7173
O 2.0323 3.2903 -2.6981
O -0.3115 4.0836 -2.8317
H 1.6031 -3.8527 2.7965
H 1.2736 -2.4275 3.7965
H 2.9510 -2.7951 3.3036
H 1.5840 -0.7885 -0.2115
H 0.0013 -1.1506 -2.0256
H -1.4778 -2.7282 -0.0369
H -2.7949 -1.1732 -1.5019
H -2.4413 -2.3266 -2.6044
H -2.0784 -0.9531 1.0983
H -2.4758 0.6164 0.3769
H -1.3573 0.5196 1.7366
H 0.1382 4.8109 -0.1799
H 1.4069 5.6037 -1.1590
H 1.8419 4.2440 -0.0811

Vibrational wavenumbers, cm⁻¹: 4, 31, 44, 45, 100, 116, 119, 129, 146, 156, 180, 198, 215, 232, 247, 284, 290, 325, 336, 352, 374, 406, 457, 496, 517, 531, 544, 559, 639, 728, 746, 787, 799, 814, 843, 906, 951, 973, 982, 998, 1004, 1048, 1083, 1104, 1130, 1171, 1186, 1191, 1197, 1221, 1253, 1274, 1314, 1324, 1356, 1386, 1395, 1424, 1437, 1459, 1462, 1484, 1493, 1497, 1508, 1511, 1544, 1683, 1774, 2252, 3052, 3062, 3070, 3120, 3154, 3157, 3162, 3168, 3183, 3187, 3206, 3442, 3555, 3567
Zero-point energy: 148.5 kcal/mol
Entropy at 298.15 K (vibrations below 60 cm^-1 counted as 60): 575.5 J/(mol K)
Rotational constants (GHz): 0.743, 0.215, 0.185

COC(=O)[C@H]1[C@H](O)CC[C@@]1(OC)C(=O)n1cnnc1, C11H15N3O5:

34
COC(=O)[C@H]1[C@H](O)CC[C@@]1(OC)C(=O)n1cnnc1 C11H15N3O5
C -0.8453 4.0599 0.5499
O -0.5351 2.7967 1.1561
C -0.0718 1.8659 0.3005
O 0.0896 2.0722 -0.8735
C 0.2205 0.5896 1.0446
C -0.9038 0.2108 2.0414
O -0.6310 0.6891 3.3456
C -0.9407 -1.3229 2.0563
C 0.2669 -1.7834 1.2459
C 0.5133 -0.6691 0.2104
O 1.8355 -0.8185 -0.2346
C 2.3377 0.1581 -1.1411
C -0.5374 -0.8254 -0.8879
O -1.6248 -0.3118 -0.8100
N -0.2490 -1.6846 -1.9662
C 0.7898 -2.5645 -2.2123
N 0.5904 -3.2107 -3.3177
N -0.6199 -2.7619 -3.8545
C -1.0953 -1.8754 -3.0394
H -1.2302 4.6802 1.3506
H -1.5908 3.9267 -0.2287
H 0.0502 4.4984 0.1184
H 1.1175 0.7598 1.6475
H -1.8544 0.6100 1.6904
H -0.6831 1.6480 3.3107
H -0.9098 -1.6819 3.0818
H -1.8667 -1.6706 1.6030
H 0.1414 -2.7598 0.7799
H 1.1674 -1.8164 1.8590
H 2.4698 1.1214 -0.6515
H 1.6806 0.2921 -2.0002
H 3.3016 -0.2180 -1.4706
H 1.6328 -2.6724 -1.5573
H -2.0157 -1.3317 -3.1467

Vibrational wavenumbers, cm⁻¹: 28, 44, 64, 71, 98, 107, 126, 144, 160, 168, 172, 198, 210, 238, 258, 289, 291, 302, 324, 382, 406, 421, 465, 483, 528, 596, 621, 626, 645, 671, 685, 751, 786, 816, 859, 885, 925, 934, 940, 943, 973, 989, 1018, 1033, 1049, 1065, 1080, 1093, 1118, 1147, 1181, 1186, 1192, 1207, 1219, 1226, 1232, 1233, 1243, 1267, 1276, 1300, 1321, 1332, 1346, 1359, 1395, 1406, 1434, 1480, 1490, 1492, 1496, 1498, 1506, 1509, 1511, 1523, 1541, 1774, 1802, 3042, 3048, 3064, 3069, 3075, 3085, 3117, 3120, 3140, 3151, 3155, 3184, 3293, 3306, 3820
Zero-point energy: 169.9 kcal/mol
Entropy at 298.15 K (vibrations below 60 cm^-1 counted as 60): 572.2 J/(mol K)
Rotational constants (GHz): 0.671, 0.277, 0.248